# Bond strengths (calculated, gas phase, 298.15 K, ±2 kJ/mol)

## COCC(C)CC=O

bond,radicals formed,bond dissociation enthalpy (kJ/mol)
C-H,[CH2]C(CC=O)COC + [H],426.7
C-H,COC[C](C)CC=O + [H],407.2
C-H,[CH2]OCC(C)CC=O + [H],402.4
C-H,CO[CH]C(C)CC=O + [H],398.9
C-H,COCC(C)[CH]C=O + [H],381.5
C-C,COC[CH]CC=O + [CH3],374.6
C-H,COCC(C)C[C]=O + [H],372.5
C-O,C[O] + [CH2]C(C)CC=O,362.8
C-C,[CH2]OC + C[CH]CC=O,359.2
C-C,[CH2]C(C)COC + [CH]=O,352.4
C-O,[CH3] + CC(C[O])CC=O,347.9
C-C,C[CH]COC + [CH2]C=O,346.8

## COCC(CC=O)OC

bond,radicals formed,bond dissociation enthalpy (kJ/mol)
C-H,[CH2]OCC(CC=O)OC + [H],403.4
C-H,[CH2]OC(CC=O)COC + [H],397.9
C-H,CO[CH]C(CC=O)OC + [H],394.0
C-H,COC[C](CC=O)OC + [H],390.7
C-H,COCC([CH]C=O)OC + [H],383.4
C-H,COCC(C[C]=O)OC + [H],373.8
C-O,COC[CH]CC=O + C[O],355.4
C-O,C[O] + [CH2]C(CC=O)OC,355.0
C-C,[CH2]C(COC)OC + [CH]=O,349.6
C-O,[CH3] + COC(C[O])CC=O,346.9
C-O,COCC([O])CC=O + [CH3],341.2
C-C,[CH2]OC + CO[CH]CC=O,340.0
C-C,CO[CH]COC + [CH2]C=O,328.3

## COCC(CC=O)SC

bond,radicals formed,bond dissociation enthalpy (kJ/mol)
C-H,[CH2]OCC(CC=O)SC + [H],404.6
C-H,CO[CH]C(CC=O)SC + [H],393.5
C-H,[CH2]SC(CC=O)COC + [H],393.0
C-H,COC[C](CC=O)SC + [H],382.8
C-H,COCC([CH]C=O)SC + [H],375.3
C-H,COCC(C[C]=O)SC + [H],374.2
C-O,C[O] + [CH2]C(CC=O)SC,357.2
C-C,[CH2]C(COC)SC + [CH]=O,348.3
C-O,[CH3] + CSC(C[O])CC=O,344.7
C-C,[CH2]OC + CS[CH]CC=O,330.3
C-C,COC[CH]SC + [CH2]C=O,315.0
C-S,COCC([S])CC=O + [CH3],304.6
C-S,COC[CH]CC=O + C[S],301.4